**Electron affinities of radicals, calculated (gas phase, 298.15 K, from a machine-learned potential, ±2 kJ/mol)**

radical: anion, electron affinity (kJ/mol)
O=S(=O)([N]CC(F)(F)F)c1cccc(F)c1: O=S(=O)([N-]CC(F)(F)F)c1cccc(F)c1, 360.1
[S]C12CCC1COCN2: [S-]C12CCC1COCN2, 233.9
[CH2]S(=O)(=O)C1(NC)CC(NO)C1: [CH2-]S(=O)(=O)C1(NC)CC(NO)C1, 250.5
CNC1(S(C)(=O)=O)CC([N]O)C1: CNC1(S(C)(=O)=O)CC([N-]O)C1, 100.1
CNC1(S(C)(=O)=O)CC(N[O])C1: CNC1(S(C)(=O)=O)CC(N[O-])C1, 127.5